Computed forces (±9 meV/Å), one bond to hydrogen stretched or pressed. Atoms in the order of the SMILES, hydrogens last

molecule                    bond     relaxed length (Å)  length (Å)  force on H, away from its neighbour (meV/Å)  energy above the relaxed shape (meV)
C[C@@H](CP(C)C)OC(=O)CCC#N  C10–H27  1.090               1.308       -3967                                        531